# Enthalpies of isomers of C17H24F3NOS, calculated (isolated molecules, 298.15 K, from a machine-learned potential, ±0.014 eV)

isomer: enthalpy above the lowest of these (eV)
CN(CCO)[C@]1(C(F)(F)F)CS[C@@H](CCCc2ccccc2)C1: 0.034
CN(CCO)[C@]1(C(F)(F)F)CS[C@H](CCCc2ccccc2)C1: 0.000